Isomers of C9H12O (calculated, isolated molecules, 298.15 K, machine-learned potential, ±0.8 kJ/mol)

{"isomer": "OCC[C@H]1[C@@H]2C=CC=C[C@@H]21", "delta_h_relative_to_the_lowest_isomer_listed_kj_per_mol": 0.0}
{"isomer": "OCC[C@@H]1[C@@H]2C=CC=C[C@@H]21", "delta_h_relative_to_the_lowest_isomer_listed_kj_per_mol": 2.1}